**Conformers of Cc1ccc([C@@H]2C[C@H]2C2CC2)cc1, calculated (isolated molecules, atoms numbered as in the SMILES, hydrogens last, machine-learned potential, ±0.4 kJ/mol)**

conformer	shape	relative energy (kJ/mol)
1	C4-C5-C6-C7 128°; C7-C8-C9-C10 56°	0.0
2	C4-C5-C6-C7 147°; C7-C8-C9-C10 128°	0.1
3	C4-C5-C6-C7 130°; C7-C8-C9-C10 -58°	0.1
4	C4-C5-C6-C7 -72°; C7-C8-C9-C10 15°	0.5
5	C4-C5-C6-C7 128°; C7-C8-C9-C10 179°	1.5